Electron affinities of radicals (computed, isolated molecules, 298.15 K, from a machine-learned potential, ±1.9 kJ/mol)

radical: anion | electron affinity (kJ/mol)
- CNC(=O)C[CH]C#N: CNC(=O)C[CH-]C#N | 193
- CNC(=O)[CH]CC#N: CNC(=O)[CH-]CC#N | 193
- C[N]C(=O)CCC#N: C[N-]C(=O)CCC#N | 301
- [O]B(O)OCC(F)F: [O-]B(O)OCC(F)F | 357